Calculated conformers of CC(=O)C/C=C\[C@@H]1C[C@H]1CO (isolated molecules, atoms numbered as in the SMILES, hydrogens last, ±0.1 kcal/mol):

| conformer | shape | energy above the lowest (kcal/mol) |
| --- | --- | --- |
| 1 | C1-C2-C4-C5 -75°; C2-C4-C5-C6 -70°; C5-C6-C7-C8 -162°; C8-C9-C10-O11 153°; C9-C10-O11-H25 -66°; hydrogen bond O11-H···O3 2.00 Å | 0.00 |
| 2 | C1-C2-C4-C5 72°; C2-C4-C5-C6 75°; C5-C6-C7-C8 137°; C8-C9-C10-O11 154°; C9-C10-O11-H25 -65°; hydrogen bond O11-H···O3 1.93 Å | 0.68 |
| 3 | C1-C2-C4-C5 71°; C2-C4-C5-C6 74°; C5-C6-C7-C8 143°; C8-C9-C10-O11 52°; C9-C10-O11-H25 76°; hydrogen bond O11-H···O3 2.06 Å | 3.26 |
| 4 | C1-C2-C4-C5 -170°; C2-C4-C5-C6 117°; C5-C6-C7-C8 130°; C8-C9-C10-O11 151°; C9-C10-O11-H25 174° | 4.83 |
| 5 | C1-C2-C4-C5 -178°; C2-C4-C5-C6 124°; C5-C6-C7-C8 127°; C8-C9-C10-O11 151°; C9-C10-O11-H25 175° | 4.85 |